Conformers (computed, gas phase, atoms numbered as in the SMILES, hydrogens last, ±0.1 kcal/mol)

CN(C)[C@H]1CC[C@]2(N)C[C@H]3CCC[C@H]3[C@@H]2C1:

conformer: shape, energy above the lowest (kcal/mol)
- 1: C1-N2-C4-C5 -70°; C6-C7-N8-H28 -178°; N2 on C4 equatorial; N8 on C7 axial; C9 on C7 equatorial; C14 on C15 axial, 0.00
- 2: C1-N2-C4-C5 74°; C6-C7-N8-H28 -178°; N2 on C4 equatorial; N8 on C7 axial; C9 on C7 equatorial; C14 on C15 axial, 0.00
- 3: C1-N2-C4-C5 74°; C6-C7-N8-H28 61°; N2 on C4 equatorial; N8 on C7 axial; C9 on C7 equatorial; C14 on C15 axial, 0.57
- 4: C1-N2-C4-C5 162°; C6-C7-N8-H28 177°; N2 on C4 equatorial; N8 on C7 axial; C9 on C7 equatorial; C14 on C15 axial, 0.58
- 5: C1-N2-C4-C5 57°; C6-C7-N8-H28 -61°; N2 on C4 equatorial; N8 on C7 axial; C9 on C7 equatorial; C14 on C15 axial, 1.72

CN(C)[C@H]1CC[C@]2(N)C[C@H]3CCC[C@@H]3[C@H]2C1:

- 1: C1-N2-C4-C5 57°; C6-C7-N8-H28 62°; N2 on C4 equatorial; N8 on C7 axial; C9 on C7 equatorial; C14 on C15 equatorial, 0.00
- 2: C1-N2-C4-C5 160°; C6-C7-N8-H28 64°; N2 on C4 equatorial; N8 on C7 axial; C9 on C7 equatorial; C14 on C15 equatorial, 0.17
- 3: C1-N2-C4-C5 -55°; C6-C7-N8-H28 -174°; N2 on C4 equatorial; N8 on C7 axial; C9 on C7 equatorial; C14 on C15 equatorial, 0.50

CN(C)[C@H]1CC[C@]23CCCC[C@H]2CCC[C@@H]13:

- 1: C1-N2-C4-C5 59°; C6 on C7 axial; C16 on C7 equatorial; C13 on C12 axial; C6 on C7 equatorial; C8 on C7 axial; C11 on C12 equatorial; C4 on C16 equatorial, 0.00
- 2: C1-N2-C4-C5 -58°; C6 on C7 axial; C16 on C7 equatorial; C13 on C12 axial; C6 on C7 equatorial; C8 on C7 axial; C11 on C12 equatorial; C4 on C16 equatorial, 1.08
- 3: C1-N2-C4-C5 162°; C6 on C7 axial; C16 on C7 equatorial; C13 on C12 axial; C6 on C7 equatorial; C8 on C7 axial; C11 on C12 equatorial; C4 on C16 equatorial, 2.61
- 4: C1-N2-C4-C5 176°, 6.44

CN(C)[C@H]1CC[C@@]23CCCC[C@H]2CCC[C@@H]13:

- 1: C1-N2-C4-C5 58°; C6 on C7 axial; C16 on C7 equatorial; C13 on C12 equatorial; C6 on C7 axial; C8 on C7 equatorial; C11 on C12 equatorial; C4 on C16 equatorial, 0.00
- 2: C1-N2-C4-C5 56°, 4.21
- 3: C1-N2-C4-C5 58°, 4.80